**Effects of one substituent (calculated, isolated molecules, 298.15 K, ±0.5 kcal/mol)**

Bond dissociation enthalpy

substituent,molecule,product,bond dissociation enthalpy (kcal/mol)
formyl,CN(C)c1cccc(C=O)c1,CN(C)c1[c]ccc(C=O)c1 + [H],111.2
aminomethyl,CN(C)c1cccc(CN)c1,CN(C)c1[c]ccc(CN)c1 + [H],111.3
isopropyl,CC(C)c1cccc(N(C)C)c1,CC(C)c1cc[c]c(N(C)C)c1 + [H],111.4
hydroxymethyl,CN(C)c1cccc(CO)c1,CN(C)c1[c]ccc(CO)c1 + [H],111.4
ethynyl,C#Cc1cccc(N(C)C)c1,C#Cc1cc[c]c(N(C)C)c1 + [H],111.4
methyl,Cc1cccc(N(C)C)c1,Cc1cc[c]c(N(C)C)c1 + [H],111.5
cyano,CN(C)c1cccc(C#N)c1,CN(C)c1[c]ccc(C#N)c1 + [H],111.6
nitro,CN(C)c1cccc([N+](=O)[O-])c1,CN(C)c1[c]ccc([N+](=O)[O-])c1 + [H],111.8
bromo,CN(C)c1cccc(Br)c1,CN(C)c1[c]ccc(Br)c1 + [H],111.9
chloro,CN(C)c1cccc(Cl)c1,CN(C)c1[c]ccc(Cl)c1 + [H],111.9
fluoro,CN(C)c1cccc(F)c1,CN(C)c1[c]ccc(F)c1 + [H],112.2
hydroxy,CN(C)c1cccc(O)c1,CN(C)c1[c]ccc(O)c1 + [H],112.2

Hydrogenation of the C=N bond with [H][H]

substituent,molecule,product,reaction enthalpy (kcal/mol)
acetoxy,C=C(C)C(=N)COC(C)=O,C=C(C)C(N)COC(C)=O,-20.1
carbamoyl,C=C(C)C(=N)CC(N)=O,C=C(C)C(N)CC(N)=O,-19.6
methoxy,C=C(C)C(=N)COC,C=C(C)C(N)COC,-19.2
aminomethyl,C=C(C)C(=N)CCN,C=C(C)C(N)CCN,-18.7
hydroxy,C=C(C)C(=N)CO,C=C(C)C(N)CO,-18.6
propynyl,C=C(C)C(=N)CC#CC,C=C(C)C(N)CC#CC,-18.5
H,C=C(C)C(C)=N,C=C(C)C(C)N,-17.8

Proton affinity

substituent,molecule,product,proton affinity (kcal/mol)
cyano,CC(=O)N1CCOC(C#N)C1,CC(=O)N1CC[OH+]C(C#N)C1,178.0
chloro,CC(=O)N1CCOC(Cl)C1,CC(=O)N1CC[OH+]C(Cl)C1,182.6
H,CC(=O)N1CCOCC1,CC(=O)N1CC[OH+]CC1,190.1
methoxy,COC1CN(C(C)=O)CCO1,COC1CN(C(C)=O)CC[OH+]1,192.8
methyl,CC(=O)N1CCOC(C)C1,CC(=O)N1CC[OH+]C(C)C1,193.7
vinyl,C=CC1CN(C(C)=O)CCO1,C=CC1CN(C(C)=O)CC[OH+]1,195.4
isopropyl,CC(=O)N1CCOC(C(C)C)C1,CC(=O)N1CC[OH+]C(C(C)C)C1,196.6
cyclopropyl,CC(=O)N1CCOC(C2CC2)C1,CC(=O)N1CC[OH+]C(C2CC2)C1,196.8
phenyl,CC(=O)N1CCOC(c2ccccc2)C1,CC(=O)N1CC[OH+]C(c2ccccc2)C1,197.5
tert-butyl,CC(=O)N1CCOC(C(C)(C)C)C1,CC(=O)N1CC[OH+]C(C(C)(C)C)C1,197.5
benzyl,CC(=O)N1CCOC(Cc2ccccc2)C1,CC(=O)N1CC[OH+]C(Cc2ccccc2)C1,199.8
methoxycarbonyl,COC(=O)C1CN(C(C)=O)CCO1,COC(=O)C1CN(C(C)=O)CC[OH+]1,200.8